Enthalpies of homolysis (calculated, gas phase, 298.15 K, ±1.9 kJ/mol)

Nc1nccc(F)n1:

| bond | radicals formed | enthalpy of homolysis (kJ/mol) |
| --- | --- | --- |
| N-H | [NH]c1nccc(F)n1 + [H] | 440 |
| C-H | Nc1n[c]cc(F)n1 + [H] | 451 |
| C-N | [NH2] + Fc1ccn[c]n1 | 472 |
| C-H | Nc1nc[c]c(F)n1 + [H] | 493 |
| C-F | Nc1n[c]ccn1 + [F] | 530 |

CC(=N)CF:

| bond | radicals formed | enthalpy of homolysis (kJ/mol) |
| --- | --- | --- |
| C-C | C[C]=N + [CH2]F | 374 |
| C-H | CC(=N)[CH]F + [H] | 377 |
| C-C | [CH3] + N=[C]CF | 383 |
| N-H | CC(=[N])CF + [H] | 387 |
| C-H | [CH2]C(=N)CF + [H] | 392 |
| C-F | [CH2]C(C)=N + [F] | 433 |

O=CCCS:

| bond | radicals formed | enthalpy of homolysis (kJ/mol) |
| --- | --- | --- |
| C-S | [CH2]CC=O + [SH] | 314 |
| C-C | [CH2]C=O + [CH2]S | 323 |
| C-C | [CH]=O + [CH2]CS | 349 |
| S-H | O=CCC[S] + [H] | 368 |
| C-H | O=[C]CCS + [H] | 376 |
| C-H | O=C[CH]CS + [H] | 378 |
| C-H | O=CC[CH]S + [H] | 395 |

CNc1nnc(NO)s1:

| bond | radicals formed | enthalpy of homolysis (kJ/mol) |
| --- | --- | --- |
| N-O | CNc1nnc([NH])s1 + [OH] | 177 |
| C-N | [CH3] + [NH]c1nnc(NO)s1 | 291 |
| O-H | CNc1nnc(N[O])s1 + [H] | 305 |
| N-H | CNc1nnc([N]O)s1 + [H] | 310 |
| C-N | CNc1nn[c]s1 + [NH]O | 356 |
| N-H | C[N]c1nnc(NO)s1 + [H] | 360 |
| C-H | [CH2]Nc1nnc(NO)s1 + [H] | 388 |
| C-N | C[NH] + ONc1nn[c]s1 | 435 |

C=CCNC=CF:

| bond | radicals formed | enthalpy of homolysis (kJ/mol) |
| --- | --- | --- |
| C-N | [CH2]C=C + [NH]C=CF | 231 |
| C-H | C=C[CH]NC=CF + [H] | 322 |
| N-H | C=CC[N]C=CF + [H] | 354 |
| C-C | [CH]=C + [CH2]NC=CF | 384 |
| C-N | C=CC[NH] + [CH]=CF | 424 |
| C-H | C=CCN[C]=CF + [H] | 450 |
| C-H | C=[C]CNC=CF + [H] | 451 |
| C-H | [CH]=CCNC=CF + [H] | 466 |
| C-H | C=CCNC=[C]F + [H] | 484 |
| C-F | [CH]=CNCC=C + [F] | 514 |

C#CCC(C)(C)SC:

| bond | radicals formed | enthalpy of homolysis (kJ/mol) |
| --- | --- | --- |
| C-S | C#CC[C](C)C + C[S] | 298 |
| C-C | C#C[CH2] + CS[C](C)C | 300 |
| C-S | C#CCC(C)(C)[S] + [CH3] | 308 |
| C-C | C#CC[C](C)SC + [CH3] | 349 |
| C-H | C#C[CH]C(C)(C)SC + [H] | 366 |
| C-H | C#CCC(C)(C)S[CH2] + [H] | 390 |
| C-H | C#CCC([CH2])(C)SC + [H] | 422 |
| C-C | [C]#C + [CH2]C(C)(C)SC | 519 |
| C-H | [C]#CCC(C)(C)SC + [H] | 557 |